Conformers (calculated, gas phase, atoms numbered as in the SMILES, hydrogens last, ±0.4 kJ/mol):

CC(=O)OC/N=C/C1CC1:

| conformer | shape | energy above the lowest (kJ/mol) |
| --- | --- | --- |
| 1 | C1-C2-O4-C5 -176°; C2-O4-C5-N6 79°; O4-C5-N6-C7 -120°; N6-C7-C8-C9 149° | 0.0 |
| 2 | C1-C2-O4-C5 173°; C2-O4-C5-N6 -79°; O4-C5-N6-C7 116°; N6-C7-C8-C9 -150° | 0.1 |
| 3 | C1-C2-O4-C5 177°; C2-O4-C5-N6 -80°; O4-C5-N6-C7 121°; N6-C7-C8-C9 -35° | 1.4 |
| 4 | C1-C2-O4-C5 -178°; C2-O4-C5-N6 179°; O4-C5-N6-C7 1°; N6-C7-C8-C9 38° | 2.2 |
| 5 | C1-C2-O4-C5 179°; C2-O4-C5-N6 -176°; O4-C5-N6-C7 -127°; N6-C7-C8-C9 -146° | 6.6 |

CC(=O)OC/N=C/CC(=O)O:

| conformer | shape | energy above the lowest (kJ/mol) |
| --- | --- | --- |
| 1 | C1-C2-O4-C5 -178°; C2-O4-C5-N6 79°; O4-C5-N6-C7 -118°; N6-C7-C8-C9 5°; C7-C8-C9-O10 174°; hydrogen bond O11-H···N6 1.75 Å | 0.0 |
| 2 | C1-C2-O4-C5 -177°; C2-O4-C5-N6 78°; O4-C5-N6-C7 -118°; N6-C7-C8-C9 -4°; C7-C8-C9-O10 -176°; hydrogen bond O11-H···N6 1.74 Å | 0.1 |
| 3 | C1-C2-O4-C5 178°; C2-O4-C5-N6 177°; O4-C5-N6-C7 -2°; N6-C7-C8-C9 128°; C7-C8-C9-O10 8° | 3.5 |
| 4 | C1-C2-O4-C5 176°; C2-O4-C5-N6 -79°; O4-C5-N6-C7 123°; N6-C7-C8-C9 -129°; C7-C8-C9-O10 -3° | 3.7 |
| 5 | C1-C2-O4-C5 176°; C2-O4-C5-N6 -78°; O4-C5-N6-C7 123°; N6-C7-C8-C9 122°; C7-C8-C9-O10 -127° | 7.6 |

CC(=O)OC/N=C/F:

| conformer | shape | energy above the lowest (kJ/mol) |
| --- | --- | --- |
| 1 | C1-C2-O4-C5 -176°; C2-O4-C5-N6 81°; O4-C5-N6-C7 -113° | 0.0 |
| 2 | C1-C2-O4-C5 -179°; C2-O4-C5-N6 -178°; O4-C5-N6-C7 0° | 0.0 |
| 3 | C1-C2-O4-C5 180°; C2-O4-C5-N6 180°; O4-C5-N6-C7 -178° | 13.7 |
| 4 | C1-C2-O4-C5 1°; C2-O4-C5-N6 -177°; O4-C5-N6-C7 0° | 27.7 |
| 5 | C1-C2-O4-C5 6°; C2-O4-C5-N6 75°; O4-C5-N6-C7 115° | 30.2 |

CC(=O)OC/N=C\F:

| conformer | shape | energy above the lowest (kJ/mol) |
| --- | --- | --- |
| 1 | C1-C2-O4-C5 -176°; C2-O4-C5-N6 78°; O4-C5-N6-C7 -174° | 0.0 |
| 2 | C1-C2-O4-C5 -180°; C2-O4-C5-N6 179°; O4-C5-N6-C7 180° | 3.4 |
| 3 | C1-C2-O4-C5 -179°; C2-O4-C5-N6 -179°; O4-C5-N6-C7 71° | 10.2 |
| 4 | C1-C2-O4-C5 6°; C2-O4-C5-N6 73°; O4-C5-N6-C7 161° | 27.6 |

CC(=O)OC/N=C\N(C)C:

| conformer | shape | energy above the lowest (kJ/mol) |
| --- | --- | --- |
| 1 | C1-C2-O4-C5 -174°; C2-O4-C5-N6 80°; O4-C5-N6-C7 -148°; N6-C7-N8-C9 162° | 0.0 |
| 2 | C1-C2-O4-C5 180°; C2-O4-C5-N6 -178°; O4-C5-N6-C7 175°; N6-C7-N8-C9 25° | 2.4 |
| 3 | C1-C2-O4-C5 176°; C2-O4-C5-N6 -172°; O4-C5-N6-C7 -85°; N6-C7-N8-C9 -168° | 3.9 |
| 4 | C1-C2-O4-C5 -176°; C2-O4-C5-N6 75°; O4-C5-N6-C7 34°; N6-C7-N8-C9 37° | 9.8 |

CC(=O)OC/N=C\[N+](=O)[O-]:

| conformer | shape | energy above the lowest (kJ/mol) |
| --- | --- | --- |
| 1 | C1-C2-O4-C5 -178°; C2-O4-C5-N6 76°; O4-C5-N6-C7 -177°; N6-C7-N8-O9 -9° | 0.0 |
| 2 | C1-C2-O4-C5 -179°; C2-O4-C5-N6 180°; O4-C5-N6-C7 180°; N6-C7-N8-O9 1° | 6.0 |